Geometry and vibrations (computed, isolated molecules, Å, at the energy minimum)

CC(C)(C)c1ccc(S)s1, C8H12S2:

Vibrational wavenumbers, cm⁻¹: 26, 85, 145, 159, 200, 242, 267, 278, 296, 312, 330, 336, 401, 434, 456, 535, 582, 616, 681, 751, 817, 837, 894, 947, 957, 957, 965, 1001, 1048, 1055, 1080, 1100, 1228, 1246, 1258, 1296, 1348, 1400, 1402, 1429, 1485, 1489, 1490, 1494, 1508, 1511, 1526, 1573, 2677, 3028, 3030, 3035, 3105, 3108, 3112, 3114, 3116, 3117, 3216, 3230
Zero-point energy: 469 kJ/mol
Entropy at 298.15 K (vibrations below 60 cm^-1 counted as 60): 435.6 J/(mol K)
Rotational constants (GHz): 2.421, 0.547, 0.496

22
CC(C)(C)c1ccc(S)s1
C 1.288 -1.620 0.395
C 0.753 -0.553 -0.567
C 0.168 -1.237 -1.805
C 1.903 0.355 -0.995
C -0.313 0.262 0.127
C -0.272 1.571 0.529
C -1.452 1.997 1.197
C -2.386 1.004 1.301
S -4.002 1.135 1.967
S -1.827 -0.447 0.558
H 1.709 -1.156 1.287
H 2.069 -2.205 -0.094
H 0.496 -2.299 0.707
H 0.942 -1.818 -2.309
H -0.225 -0.501 -2.506
H -0.641 -1.916 -1.536
H 2.377 0.828 -0.135
H 2.659 -0.237 -1.511
H 1.558 1.135 -1.674
H 0.576 2.214 0.357
H -1.615 2.990 1.585
H -3.765 0.497 3.121

CSc1c(/C(Br)=N/O)cc(Cl)c2ncc(C(C)=O)nc12, C12H9BrClN3O2S:

Vibrational wavenumbers, cm⁻¹: 21, 36, 41, 63, 70, 74, 91, 121, 127, 134, 161, 171, 191, 203, 215, 238, 260, 300, 309, 330, 355, 401, 417, 428, 443, 502, 515, 560, 562, 586, 611, 636, 642, 650, 692, 710, 724, 730, 837, 887, 909, 962, 968, 970, 976, 997, 1007, 1023, 1045, 1072, 1137, 1195, 1224, 1265, 1326, 1336, 1344, 1372, 1398, 1407, 1431, 1448, 1465, 1471, 1474, 1494, 1515, 1582, 1603, 1626, 1685, 1758, 3052, 3054, 3126, 3146, 3160, 3172, 3204, 3212, 3823
Zero-point energy: 511 kJ/mol
Entropy at 298.15 K (vibrations below 60 cm^-1 counted as 60): 620.0 J/(mol K)
Rotational constants (GHz): 0.346, 0.152, 0.116

29
CSc1c(/C(Br)=N/O)cc(Cl)c2ncc(C(C)=O)nc12
C 0.185 -1.720 -2.121
S -1.067 -0.441 -1.886
C -0.994 -0.222 -0.140
C -2.107 -0.484 0.632
C -3.324 -1.085 0.044
Br -3.247 -2.936 -0.343
N -4.369 -0.378 -0.092
O -5.456 -1.073 -0.588
C -2.118 -0.219 2.022
C -1.009 0.283 2.646
Cl -1.036 0.585 4.335
C 0.168 0.556 1.900
N 1.263 1.054 2.533
C 2.306 1.312 1.786
C 2.301 1.091 0.383
C 3.519 1.430 -0.430
C 3.459 1.172 -1.907
O 4.493 1.892 0.125
N 1.258 0.600 -0.244
C 0.162 0.313 0.503
H -0.075 -2.607 -1.549
H 0.169 -1.959 -3.182
H 1.165 -1.347 -1.841
H -6.129 -0.389 -0.646
H -3.010 -0.429 2.593
H 3.193 1.708 2.261
H 4.374 1.530 -2.365
H 3.341 0.103 -2.088
H 2.587 1.659 -2.341

COc1ccc(C[SiH2]c2ccc(Cl)cc2)cc1, C14H15ClOSi:

Vibrational wavenumbers, cm⁻¹: 14, 23, 40, 57, 75, 95, 133, 158, 196, 236, 262, 294, 312, 327, 341, 370, 404, 418, 422, 495, 515, 521, 532, 577, 638, 645, 669, 694, 726, 739, 754, 762, 804, 825, 832, 842, 850, 855, 891, 946, 953, 970, 974, 989, 1031, 1036, 1083, 1100, 1110, 1119, 1140, 1145, 1182, 1183, 1198, 1208, 1213, 1241, 1285, 1286, 1332, 1335, 1347, 1411, 1450, 1455, 1480, 1506, 1518, 1520, 1552, 1598, 1627, 1627, 1664, 2230, 2238, 3019, 3039, 3087, 3093, 3158, 3168, 3170, 3170, 3172, 3204, 3208, 3210, 3218
Zero-point energy: 655 kJ/mol
Entropy at 298.15 K (vibrations below 60 cm^-1 counted as 60): 545.9 J/(mol K)
Rotational constants (GHz): 0.478, 0.243, 0.173

32
COc1ccc(C[SiH2]c2ccc(Cl)cc2)cc1
C -1.951 1.696 -3.724
O -2.709 1.389 -2.571
C -2.036 1.348 -1.389
C -2.794 1.002 -0.269
C -2.197 0.932 0.978
C -0.836 1.208 1.150
C -0.180 1.050 2.493
Si 0.222 -0.761 2.810
C 1.261 -1.445 1.424
C 2.633 -1.661 1.594
C 3.433 -2.118 0.553
C 2.849 -2.366 -0.681
Cl 3.835 -2.931 -1.988
C 1.490 -2.171 -0.888
C 0.708 -1.711 0.164
C -0.099 1.553 0.023
C -0.682 1.626 -1.242
H -1.511 2.692 -3.656
H -2.645 1.664 -4.557
H -1.159 0.961 -3.881
H -3.847 0.795 -0.399
H -2.798 0.655 1.835
H -0.831 1.410 3.292
H 0.743 1.631 2.540
H -1.051 -1.508 2.897
H 0.975 -0.914 4.075
H 3.092 -1.475 2.557
H 4.491 -2.283 0.691
H 1.058 -2.375 -1.857
H -0.350 -1.552 -0.008
H 0.959 1.761 0.122
H -0.071 1.898 -2.089

C#CC[C@@H](CN)c1ccc(C(F)(F)F)cc1, C12H12F3N:

Vibrational wavenumbers, cm⁻¹: 5, 30, 45, 57, 100, 115, 150, 173, 192, 236, 258, 284, 319, 334, 391, 404, 412, 436, 465, 523, 550, 585, 615, 645, 647, 651, 656, 754, 764, 809, 842, 855, 860, 874, 949, 976, 988, 993, 1036, 1064, 1074, 1092, 1126, 1134, 1176, 1176, 1205, 1207, 1220, 1239, 1287, 1324, 1340, 1344, 1353, 1360, 1396, 1429, 1453, 1480, 1517, 1559, 1628, 1660, 1668, 2176, 2966, 3042, 3064, 3088, 3093, 3180, 3187, 3209, 3211, 3463, 3504, 3592
Zero-point energy: 570 kJ/mol
Entropy at 298.15 K (vibrations below 60 cm^-1 counted as 60): 523.4 J/(mol K)
Rotational constants (GHz): 1.315, 0.217, 0.208

28
C#CC[C@@H](CN)c1ccc(C(F)(F)F)cc1
C -0.417 -0.653 4.859
C -0.020 -0.693 3.721
C 0.426 -0.731 2.330
C -0.535 0.007 1.384
C -0.610 1.493 1.724
N -1.613 2.146 0.891
C -0.131 -0.206 -0.054
C -1.013 -0.798 -0.956
C -0.653 -0.999 -2.284
C 0.604 -0.604 -2.722
C 0.982 -0.775 -4.162
F 0.369 -1.824 -4.720
F 2.299 -0.954 -4.316
F 0.651 0.301 -4.893
C 1.495 -0.003 -1.840
C 1.126 0.193 -0.516
H -0.759 -0.625 5.863
H 0.518 -1.770 2.011
H 1.424 -0.292 2.262
H -1.536 -0.407 1.519
H 0.394 1.928 1.632
H -0.912 1.594 2.766
H -1.307 2.174 -0.074
H -1.748 3.103 1.184
H -1.993 -1.103 -0.616
H -1.344 -1.465 -2.971
H 2.473 0.302 -2.183
H 1.828 0.661 0.161

C=CO[C@@H](/C=C/c1ccc(Cl)cc1)SC, C12H13ClOS:

Vibrational wavenumbers, cm⁻¹: 20, 35, 51, 59, 80, 109, 135, 149, 165, 191, 224, 238, 260, 316, 352, 389, 414, 430, 470, 509, 576, 639, 643, 692, 703, 724, 729, 754, 828, 837, 842, 857, 874, 953, 963, 980, 981, 984, 994, 998, 1003, 1033, 1108, 1122, 1125, 1198, 1224, 1228, 1264, 1290, 1320, 1326, 1347, 1352, 1356, 1369, 1435, 1448, 1471, 1492, 1531, 1613, 1643, 1681, 1706, 3035, 3053, 3148, 3153, 3174, 3179, 3182, 3182, 3191, 3211, 3212, 3213, 3276
Zero-point energy: 574 kJ/mol
Entropy at 298.15 K (vibrations below 60 cm^-1 counted as 60): 536.4 J/(mol K)
Rotational constants (GHz): 1.373, 0.161, 0.151

28
C=CO[C@@H](/C=C/c1ccc(Cl)cc1)SC
C -2.792 0.200 3.822
C -2.460 0.964 2.784
O -1.520 0.731 1.827
C -0.833 -0.497 1.863
C -0.233 -0.763 0.523
C -0.245 0.098 -0.499
C 0.379 -0.129 -1.808
C 0.034 0.705 -2.874
C 0.585 0.531 -4.138
C 1.502 -0.490 -4.337
Cl 2.203 -0.717 -5.903
C 1.875 -1.329 -3.293
C 1.316 -1.142 -2.039
S 0.456 -0.557 3.154
C 1.520 0.770 2.560
H -2.302 -0.727 4.071
H -3.584 0.545 4.467
H -2.947 1.908 2.590
H -1.519 -1.304 2.135
H 0.257 -1.725 0.445
H -0.770 1.037 -0.376
H -0.682 1.500 -2.714
H 0.311 1.177 -4.958
H 2.602 -2.109 -3.465
H 1.627 -1.786 -1.228
H 2.284 0.911 3.321
H 0.947 1.688 2.455
H 1.989 0.511 1.615

C=CO[C@@H](/C=C\c1ccc(Cl)cc1)SC, C12H13ClOS:

Vibrational wavenumbers, cm⁻¹: 28, 39, 56, 81, 83, 112, 141, 154, 167, 201, 234, 276, 288, 341, 348, 375, 418, 436, 459, 545, 572, 618, 640, 696, 710, 714, 739, 762, 814, 843, 848, 865, 881, 959, 972, 979, 983, 990, 995, 998, 1015, 1035, 1077, 1120, 1126, 1202, 1208, 1220, 1240, 1272, 1311, 1336, 1344, 1353, 1368, 1424, 1444, 1448, 1473, 1494, 1531, 1609, 1644, 1674, 1693, 3047, 3051, 3139, 3155, 3158, 3175, 3179, 3180, 3182, 3207, 3211, 3214, 3270
Zero-point energy: 575 kJ/mol
Entropy at 298.15 K (vibrations below 60 cm^-1 counted as 60): 528.7 J/(mol K)
Rotational constants (GHz): 0.797, 0.238, 0.220

28
C=CO[C@@H](/C=C\c1ccc(Cl)cc1)SC
C -0.794 1.314 2.260
C -1.698 2.017 1.578
O -2.064 1.887 0.273
C -1.355 0.910 -0.483
C -1.918 -0.451 -0.224
C -1.221 -1.569 0.010
C 0.242 -1.710 0.015
C 1.063 -1.066 -0.916
C 2.445 -1.208 -0.866
C 3.012 -2.004 0.119
Cl 4.732 -2.180 0.188
C 2.220 -2.673 1.043
C 0.841 -2.529 0.978
S -1.547 1.308 -2.228
C -0.712 2.904 -2.228
H -0.230 0.492 1.848
H -0.624 1.581 3.291
H -2.262 2.818 2.035
H -0.295 0.970 -0.229
H -3.000 -0.481 -0.181
H -1.780 -2.462 0.264
H 0.617 -0.476 -1.706
H 3.077 -0.716 -1.590
H 2.679 -3.296 1.796
H 0.219 -3.050 1.693
H -1.220 3.593 -1.560
H 0.330 2.792 -1.934
H -0.757 3.284 -3.246